Calculated positions (Å), a relaxed molecule. Atoms in the order of the SMILES, hydrogens last

O=C(O)CC[C@H](F)c1ccc(Cl)cc1:

Double bond: O1=C2
Aromatic bonds: C8:C9, C8:C14, C9:C10, C10:C11, C11:C13, C13:C14

C6 [C@H]: H20, F7, C8 anticlockwise seen from C5

{"atoms": ["O", "C", "O", "C", "C", "C", "F", "C", "C", "C", "C", "Cl", "C", "C", "H", "H", "H", "H", "H", "H", "H", "H", "H", "H"],
 "positions": [[1.58, 2.16, -1.9], [0.55, 2.79, -1.87], [0.28, 3.77, -2.74], [-0.56, 2.6, -0.88], [-0.33, 1.42, 0.05], [-0.47, 0.08, -0.66], [-1.78, -0.01, -1.14], [-0.18, -1.07, 0.25], [1.15, -1.4, 0.53], [1.45, -2.43, 1.41], [0.42, -3.14, 2.0], [0.79, -4.43, 3.1], [-0.91, -2.84, 1.73], [-1.2, -1.8, 0.85], [1.04, 3.83, -3.34], [-1.5, 2.5, -1.43], [-0.64, 3.53, -0.31], [0.67, 1.47, 0.48], [-1.05, 1.44, 0.87], [0.19, 0.04, -1.53], [1.95, -0.85, 0.06], [2.48, -2.69, 1.63], [-1.7, -3.4, 2.2], [-2.23, -1.56, 0.63]]}